Isomers (computed, gas phase, 298.15 K)

C7H12O3 (±0.8 kJ/mol)

{"isomer": "COC[C@H]1CC[C@@H](O)C1=O", "enthalpy_above_the_lowest_of_these_kj_per_mol": 2.0}
{"isomer": "COC[C@H]1CC[C@H](O)C1=O", "enthalpy_above_the_lowest_of_these_kj_per_mol": 0.0}

C10H11NO2Si (±1 kJ/mol)

{"isomer": "O=[N+]([O-])c1ccc(/C=C\\C=C/[SiH3])cc1", "enthalpy_above_the_lowest_of_these_kj_per_mol": 17.8}
{"isomer": "O=[N+]([O-])c1ccc(/C=C\\C=C\\[SiH3])cc1", "enthalpy_above_the_lowest_of_these_kj_per_mol": 11.0}
{"isomer": "O=[N+]([O-])c1ccc(/C=C/C=C\\[SiH3])cc1", "enthalpy_above_the_lowest_of_these_kj_per_mol": 6.0}
{"isomer": "O=[N+]([O-])c1ccc(/C=C/C=C/[SiH3])cc1", "enthalpy_above_the_lowest_of_these_kj_per_mol": 0.0}

C6H12OS (±0.8 kJ/mol)

{"isomer": "C=C[C@H](CC)[S@@](C)=O", "enthalpy_above_the_lowest_of_these_kj_per_mol": 0.4}
{"isomer": "C=C[C@H](CC)[S@](C)=O", "enthalpy_above_the_lowest_of_these_kj_per_mol": 0.0}

C9H12O5 (±3 kJ/mol)

{"isomer": "CC(=O)OCOCOCc1ccco1", "enthalpy_above_the_lowest_of_these_kj_per_mol": 200.5}
{"isomer": "C=C[C@H](OC(=O)CCC(=O)O)[C@@H]1CO1", "enthalpy_above_the_lowest_of_these_kj_per_mol": 180.1}
{"isomer": "COC(=O)[C@H]1C[C@H](C(=O)O)CCC1=O", "enthalpy_above_the_lowest_of_these_kj_per_mol": 0.0}

C10H10O (±2 kJ/mol)

{"isomer": "C=C(C)C1=C[C@H]1c1ccco1", "enthalpy_above_the_lowest_of_these_kj_per_mol": 193.5}
{"isomer": "C[C@H]1C=C1Oc1ccccc1", "enthalpy_above_the_lowest_of_these_kj_per_mol": 149.9}
{"isomer": "COc1ccc(C2=CC2)cc1", "enthalpy_above_the_lowest_of_these_kj_per_mol": 134.0}
{"isomer": "C1=C[C@H](Oc2ccccc2)C1", "enthalpy_above_the_lowest_of_these_kj_per_mol": 52.3}
{"isomer": "C1=C(Oc2ccccc2)CC1", "enthalpy_above_the_lowest_of_these_kj_per_mol": 39.4}
{"isomer": "O[C@H]1C=C(c2ccccc2)C1", "enthalpy_above_the_lowest_of_these_kj_per_mol": 0.0}

C8H12O6S2 (±1.1 kJ/mol)

{"isomer": "CS(=O)(=O)CC(=O)O[C@H]1SCC[C@@H]1C(=O)O", "enthalpy_above_the_lowest_of_these_kj_per_mol": 10.8}
{"isomer": "CS(=O)(=O)CC(=O)O[C@H]1SCC[C@H]1C(=O)O", "enthalpy_above_the_lowest_of_these_kj_per_mol": 0.0}

C5H12N2O2S (±0.8 kJ/mol)

{"isomer": "CCNC(=O)[C@H](N)[S@@](C)=O", "enthalpy_above_the_lowest_of_these_kj_per_mol": 4.0}
{"isomer": "CCNC(=O)[C@H](N)[S@](C)=O", "enthalpy_above_the_lowest_of_these_kj_per_mol": 0.0}

C13H24FNO3 (±3 kJ/mol)

{"isomer": "CCO[C@H](COC1CCCC1)[C@@]1(OC)CN[C@H]1F", "enthalpy_above_the_lowest_of_these_kj_per_mol": 230.5}
{"isomer": "CCO[C@H](O)CN(C(C)=O)[C@]1(C)CCC[C@@H](F)C1", "enthalpy_above_the_lowest_of_these_kj_per_mol": 0.0}